Enthalpies of isomers (computed, isolated molecules, 298.15 K)

C3H7BrClN (±0.013 eV)

| isomer | relative enthalpy (eV) |
| --- | --- |
| NCC[C@H](Cl)Br | 0.371 |
| NC[C@H](Br)CCl | 0.219 |
| N[C@H](CCl)CBr | 0.172 |
| N[C@H](Br)CCCl | 0.000 |

C7H11N7O (±0.03 eV)

| isomer | relative enthalpy (eV) |
| --- | --- |
| C=CN1C[C@H](NC(=O)c2nnn[nH]2)CN1 | 0.708 |
| c1nc(CCOCCn2cnnn2)n[nH]1 | 0.000 |

C8H14O4S (±0.02 eV)

| isomer | relative enthalpy (eV) |
| --- | --- |
| C[C@H](C[C@H]1CO1)OC(=O)C[S@](C)=O | 1.996 |
| CC(=O)O[C@H](CC1CC1)S(C)(=O)=O | 1.273 |
| C=C[C@H](OC(=O)CCC)S(C)(=O)=O | 1.092 |
| CC(C)C(=O)CCC(=O)S(C)(=O)=O | 0.906 |
| CC(C)CC(=O)OC(=O)C[S@](C)=O | 0.573 |
| COC(=O)CC(=O)O[C@H](C)CSC | 0.000 |